Distorted molecules, calculated positions (nm) and forces (kJ/mol/nm, ±9). Atoms in the order of the SMILES, hydrogens last

# C=CC[C@@H]1C=CCOO1

Energy above the relaxed shape: 827.7 kJ/mol

atom x y z Fx Fy Fz
C1 0.1843 0.2343 -0.0417 4658 17214 12625
C2 0.1690 0.1367 -0.0994 -5409 -11167 -12147
C3 0.1291 0.0078 -0.0565 2251 -2633 4304
C4 -0.0017 -0.0582 -0.0739 -2963 7670 3155
C5 -0.0979 0.0281 0.0433 8136 2650 -8729
C6 -0.1790 -0.0207 0.1141 3694 -15661 -4748
C7 -0.1913 -0.1868 0.0768 -1271 2275 9887
O8 -0.1371 -0.2303 -0.0272 1206 -1321 -5259
O9 -0.0053 -0.1783 -0.0389 3411 -7258 2916
H10 0.1995 0.2372 0.0821 -525 -316 -2938
H11 0.2091 0.3434 -0.0778 -749 -2383 205
H12 0.1390 0.1572 -0.2069 959 -606 492
H13 0.1560 0.0066 0.0572 -650 -237 -1511
H14 0.1988 -0.0605 -0.0943 1305 -1192 -783
H15 -0.0380 -0.0585 -0.1674 -1567 1536 -3601
H16 -0.0792 0.1276 0.0474 804 2947 -268
H17 -0.2389 0.0174 0.1600 -11310 6921 9644
H18 -0.2909 -0.2166 0.0787 -1926 -107 -604
H19 -0.1603 -0.2516 0.1881 -56 1665 -2642

# N/C=C/[C@@H]1C[C@H]1c1ccccc1

Energy above the relaxed shape: 1109.3 kJ/mol

atom x y z Fx Fy Fz
N1 -0.1466 0.3624 -0.1906 -5273 12346 -4652
C2 -0.0950 0.2622 -0.1454 3437 -9366 5254
C3 0.0330 0.2497 -0.1023 -5410 -9273 1677
C4 0.0922 0.1252 -0.0132 -2572 -289 -11111
C5 0.1690 0.0371 -0.1186 770 -3307 9566
C6 0.0270 -0.0276 -0.0600 7959 9033 -3070
C7 0.0132 -0.1090 0.0376 -2679 -7294 4267
C8 0.0946 -0.1458 0.1440 1342 5237 -131
C9 0.0474 -0.2240 0.2471 4214 -2344 3742
C10 -0.0489 -0.3170 0.2384 -2420 7700 -7608
C11 -0.1372 -0.2854 0.0947 813 -4913 6321
C12 -0.1145 -0.1900 0.0085 10563 -74 10340
H13 -0.2509 0.3806 -0.1792 2212 -543 -432
H14 -0.0919 0.4630 -0.2025 -1616 -3672 609
H15 -0.1702 0.1729 -0.1282 1657 1578 -398
H16 0.0903 0.3194 -0.0894 5793 7813 644
H17 0.0972 0.1196 0.0842 888 190 4611
H18 0.2561 -0.0245 -0.0347 -1919 1416 -3219
H19 0.2022 0.0594 -0.2141 -67 581 -1492
H20 -0.0389 -0.0340 -0.1283 -4393 509 -4627
H21 0.1875 -0.0619 0.1704 -2438 -2690 -821
H22 0.1330 -0.2425 0.3355 -2300 605 -1974
H23 -0.0432 -0.4061 0.2695 -345 -6132 2953
H24 -0.2119 -0.3672 0.0964 -22 1008 -848
H25 -0.1779 -0.1852 -0.0523 -8189 1880 -9602